# Enthalpies of isomers of C8H8O3, computed (gas phase, 298.15 K, ±0.2 kcal/mol)

| isomer | relative enthalpy (kcal/mol) |
| --- | --- |
| O=C(O)[C@@H]1C[C@H]1c1ccco1 | 0.0 |
| O=C(O)[C@@H]1C[C@@H]1c1ccco1 | 2.5 |